Isomers (calculated, gas phase, 298.15 K):

C12H15F3NOP (±0.8 kcal/mol)

isomer	relative enthalpy (kcal/mol)
CP(C)[C@H]1CCCc2c(OC(F)(F)F)cncc21	2.3
CP(C)CN(C=O)Cc1ccc(C(F)(F)F)cc1	0.0

C7H12OS (±0.19 kcal/mol)

isomer	relative enthalpy (kcal/mol)
O/C(=C\C1CCC1)CS	0.0
O/C(=C/C1CCC1)CS	1.7

C13H24N2O6S2 (±0.3 kcal/mol)

isomer	relative enthalpy (kcal/mol)
CS(=O)(=O)C1(NS(=O)(=O)[C@H]2CCC[C@H](/C=N\O)C2)CCOCC1	5.3
CS(=O)(=O)C1(NS(=O)(=O)[C@H]2CCC[C@H](/C=N/O)C2)CCOCC1	0.0
CS(=O)(=O)C1(NS(=O)(=O)[C@H]2CCC[C@@H](/C=N\O)C2)CCOCC1	10.5
CS(=O)(=O)C1(NS(=O)(=O)[C@H]2CCC[C@@H](/C=N/O)C2)CCOCC1	4.3

C7H14N6O4S (±0.3 kcal/mol)

isomer	relative enthalpy (kcal/mol)
CS[C@H](/C=N/O)O[C@@H](N)n1nnnc1OCCO	0.0
CS[C@H](/C=N/O)O[C@H](N)n1nnnc1OCCO	1.7
CS[C@H](/C=N\O)O[C@H](N)n1nnnc1OCCO	1.6
CS[C@H](/C=N\O)O[C@@H](N)n1nnnc1OCCO	3.5

C10H15NO (±0.2 kcal/mol)

isomer	relative enthalpy (kcal/mol)
CC(C)(C)/C=N\Cc1ccco1	7.4
CC(C)(C)/C=N/Cc1ccco1	0.0

C10H16N6O3S (±0.3 kcal/mol)

isomer	relative enthalpy (kcal/mol)
CO/C(=C(/C)[C@H]1C[C@H](C[N+](=O)[O-])NCN1)c1nnns1	5.2
CO/C(=C(\C)[C@H]1C[C@@H](C[N+](=O)[O-])NCN1)c1nnns1	0.0
CO/C(=C(/C)[C@H]1C[C@@H](C[N+](=O)[O-])NCN1)c1nnns1	1.1
CO/C(=C(\C)[C@H]1C[C@H](C[N+](=O)[O-])NCN1)c1nnns1	6.5